## Tautomers (computed, isolated molecules, 298.15 K, from a machine-learned potential, ±0.5 kcal/mol)

tautomer A             tautomer B             ΔH (A to B) (kcal/mol)  ΔG (A to B) (kcal/mol)
CC(C)C1CCCC(C(N)=O)O1  CC(C)C1CCCC(=C(N)O)O1  25.8                    25.8
CC(C)C1CCCC(C(N)=O)O1  CC(C)C1CCCC(C(=N)O)O1  12.5                    12.8